Computed conformers of C1CO[C@@H]2CN[C@@H]2C1 (gas phase, atoms numbered as in the SMILES, hydrogens last, ±0.4 kJ/mol)

| conformer | shape | relative energy (kJ/mol) |
| --- | --- | --- |
| 1 | differs in other angles | 0.00 |
| 2 | differs in other angles | 9.28 |
| 3 | differs in other angles | 11.31 |